**Calculated bonds broken and formed (gas phase, 298.15 K, bond dissociation enthalpies in kJ/mol, from a machine-learned potential, ±2 kJ/mol)**

O=C(COC(F)(F)F)C(=O)C[N+](=O)[O-] + hydrogen, [H][H] -> CC(=O)C(=O)COC(F)(F)F + O=[NH+][O-]; broken C-N in O=C(COC(F)(F)F)C(=O)C[N+](=O)[O-] 200.6, H-H in hydrogen, [H][H] 435.4; formed C-H in CC(=O)C(=O)COC(F)(F)F 397.8, N-H in O=[NH+][O-] 294.5; ΔH 636.0 - 692.3 = -56.3 kJ/mol